# Enthalpies of isomers, calculated (isolated molecules, 298.15 K)

## C14H11N5O3S2 (±0.3 kcal/mol)

isomer: relative enthalpy (kcal/mol)
O=S(=O)(/C=C/c1noc(CSc2ccnnn2)n1)c1ccccc1: 0.0
O=S(=O)(/C=C\c1noc(CSc2ccnnn2)n1)c1ccccc1: 2.6

## C8H12OS (±0.2 kcal/mol)

C=C[C@@H]1CC[C@H](SC)C1=O: 0.0
C=C[C@@H]1CC[C@@H](SC)C1=O: 0.7

## C8H15BN2O4 (±0.2 kcal/mol)

CC(C)OB(O)[C@@H]1C[C@@H]2C[C@]2([N+](=O)[O-])N1: 0.1
CC(C)OB(O)[C@@H]1C[C@H]2C[C@@]2([N+](=O)[O-])N1: 0.0

## C9H13N (±0.5 kcal/mol)

C/C(=C\CC#N)C1CCC1: 0.0
C=C(C)/C=C/C=C/C=C/N: 1.5
CC(C)C=C=CCCC#N: 3.8
CC(C)(C)C=C=CCC#N: 4.0
CC#CC=C=CCN(C)C: 52.4
CC(C)(C)CC=C=CC#N: 4.1

## C15H13F3 (±0.8 kcal/mol)

CCc1cccc(C(F)(F)F)c1-c1ccccc1: 15.5
FC(F)(F)CCc1cccc(-c2ccccc2)c1: 9.8
FC(F)(F)[C@@H]1CCc2cc3ccccc3cc2C1: 0.0

## C15H14N2S (±0.8 kcal/mol)

CSc1ccc2nc(Cc3ccccc3)[nH]c2c1: 0.0
CSc1nc2ccc(Cc3ccccc3)cc2[nH]1: 1.0
C=C[C@@H](S/C=C/c1ccncc1)c1ccncc1: 46.4